# Conformers (calculated, isolated molecules, atoms numbered as in the SMILES, hydrogens last, ±0.1 kcal/mol)

## CP(C)[C@@]1(OCn2cncn2)CC[C@](F)(NN)[C@@H]1Br

{"conformer": "1", "shape": "C1-P2-C4-O5 37°; P2-C4-O5-C6 97°; C4-O5-C6-N7 93°; O5-C6-N7-C8 64°; C13-C14-N16-N17 62°", "relative_energy_kcal_per_mol": 0.00}
{"conformer": "2", "shape": "C1-P2-C4-O5 53°; P2-C4-O5-C6 166°; C4-O5-C6-N7 115°; O5-C6-N7-C8 50°; C13-C14-N16-N17 65°", "relative_energy_kcal_per_mol": 1.09}
{"conformer": "3", "shape": "C1-P2-C4-O5 -64°; P2-C4-O5-C6 179°; C4-O5-C6-N7 -116°; O5-C6-N7-C8 -89°; C13-C14-N16-N17 163°", "relative_energy_kcal_per_mol": 3.05}
{"conformer": "4", "shape": "C1-P2-C4-O5 75°; P2-C4-O5-C6 45°; C4-O5-C6-N7 65°; O5-C6-N7-C8 -105°; C13-C14-N16-N17 -62°; hydrogen bond N17-H···O5 2.17 Å", "relative_energy_kcal_per_mol": 6.13}
{"conformer": "5", "shape": "C1-P2-C4-O5 -53°; P2-C4-O5-C6 143°; C4-O5-C6-N7 -97°; O5-C6-N7-C8 -82°; C13-C14-N16-N17 -47°", "relative_energy_kcal_per_mol": 6.16}

## CP(C)[C@@]1(OCn2cncn2)CC[C@](F)(NN)[C@H]1Br

{"conformer": "1", "shape": "C1-P2-C4-O5 -62°; P2-C4-O5-C6 172°; C4-O5-C6-N7 104°; O5-C6-N7-C8 76°; C13-C14-N16-N17 61°", "relative_energy_kcal_per_mol": 0.00}
{"conformer": "2", "shape": "C1-P2-C4-O5 -66°; P2-C4-O5-C6 103°; C4-O5-C6-N7 82°; O5-C6-N7-C8 55°; C13-C14-N16-N17 59°", "relative_energy_kcal_per_mol": 0.76}
{"conformer": "3", "shape": "C1-P2-C4-O5 43°; P2-C4-O5-C6 -178°; C4-O5-C6-N7 88°; O5-C6-N7-C8 65°; C13-C14-N16-N17 -62°", "relative_energy_kcal_per_mol": 1.65}
{"conformer": "4", "shape": "C1-P2-C4-O5 -64°; P2-C4-O5-C6 164°; C4-O5-C6-N7 158°; O5-C6-N7-C8 24°; C13-C14-N16-N17 59°", "relative_energy_kcal_per_mol": 3.03}
{"conformer": "5", "shape": "C1-P2-C4-O5 -66°; P2-C4-O5-C6 -65°; C4-O5-C6-N7 -139°; O5-C6-N7-C8 65°; C13-C14-N16-N17 -56°", "relative_energy_kcal_per_mol": 3.34}

## CP(C)C1(S(=O)(=O)Nc2cnccn2)CCOCC1

{"conformer": "1", "shape": "C1-P2-C4-S5 32°; P2-C4-S5-O6 57°; C4-S5-N8-C9 70°; S5-N8-C9-C10 47°; P2 on C4 axial; S5 on C4 equatorial", "relative_energy_kcal_per_mol": 0.00}
{"conformer": "2", "shape": "C1-P2-C4-S5 72°; P2-C4-S5-O6 75°; C4-S5-N8-C9 101°; S5-N8-C9-C10 -19°; P2 on C4 axial; S5 on C4 equatorial", "relative_energy_kcal_per_mol": 0.17}
{"conformer": "3", "shape": "C1-P2-C4-S5 -70°; P2-C4-S5-O6 167°; C4-S5-N8-C9 80°; S5-N8-C9-C10 18°; P2 on C4 equatorial; S5 on C4 axial", "relative_energy_kcal_per_mol": 3.27}
{"conformer": "4", "shape": "C1-P2-C4-S5 38°; P2-C4-S5-O6 -73°; C4-S5-N8-C9 77°; S5-N8-C9-C10 38°", "relative_energy_kcal_per_mol": 4.01}
{"conformer": "5", "shape": "C1-P2-C4-S5 87°; P2-C4-S5-O6 177°; C4-S5-N8-C9 79°; S5-N8-C9-C10 52°", "relative_energy_kcal_per_mol": 4.19}

## CP(C)[C@@]1(S)[C@@H](CO)[C@]1(C=O)CC#Cc1ncncn1

{"conformer": "1", "shape": "C1-P2-C4-S5 -49°; P2-C4-S5-H27 -71°; C4-C6-C7-O8 175°; C6-C7-O8-H31 -61°; C6-C9-C10-O11 -157°; hydrogen bond O8-H···N16 2.14 Å", "relative_energy_kcal_per_mol": 0.00}
{"conformer": "2", "shape": "C1-P2-C4-S5 51°; P2-C4-S5-H27 -74°; C4-C6-C7-O8 -82°; C6-C7-O8-H31 -175°; C6-C9-C10-O11 -46°", "relative_energy_kcal_per_mol": 1.43}
{"conformer": "3", "shape": "C1-P2-C4-S5 -51°; P2-C4-S5-H27 -72°; C4-C6-C7-O8 -81°; C6-C7-O8-H31 -70°; C6-C9-C10-O11 -156°", "relative_energy_kcal_per_mol": 1.75}
{"conformer": "4", "shape": "C1-P2-C4-S5 -53°; P2-C4-S5-H27 -71°; C4-C6-C7-O8 -90°; C6-C7-O8-H31 60°; C6-C9-C10-O11 -40°", "relative_energy_kcal_per_mol": 2.64}
{"conformer": "5", "shape": "C1-P2-C4-S5 -54°; P2-C4-S5-H27 -69°; C4-C6-C7-O8 -81°; C6-C7-O8-H31 -71°; C6-C9-C10-O11 -36°", "relative_energy_kcal_per_mol": 4.34}

## CP(C)[C@@]1(S)[C@H](CO)[C@@]1(C=O)CC#Cc1ncncn1

{"conformer": "1", "shape": "C1-P2-C4-S5 50°; P2-C4-S5-H27 -82°; C4-C6-C7-O8 -127°; C6-C7-O8-H31 -61°; C6-C9-C10-O11 154°; hydrogen bond O8-H···N16 2.08 Å", "relative_energy_kcal_per_mol": 0.00}
{"conformer": "2", "shape": "C1-P2-C4-S5 53°; P2-C4-S5-H27 72°; C4-C6-C7-O8 -126°; C6-C7-O8-H31 -61°; C6-C9-C10-O11 150°; hydrogen bond O8-H···N20 2.08 Å", "relative_energy_kcal_per_mol": 0.23}
{"conformer": "3", "shape": "C1-P2-C4-S5 43°; P2-C4-S5-H27 86°; C4-C6-C7-O8 -151°; C6-C7-O8-H31 72°; C6-C9-C10-O11 46°; hydrogen bond O8-H···O11 2.11 Å", "relative_energy_kcal_per_mol": 1.25}
{"conformer": "4", "shape": "C1-P2-C4-S5 51°; P2-C4-S5-H27 -167°; C4-C6-C7-O8 72°; C6-C7-O8-H31 -71°; C6-C9-C10-O11 -32°", "relative_energy_kcal_per_mol": 3.26}
{"conformer": "5", "shape": "C1-P2-C4-S5 -53°; P2-C4-S5-H27 85°; C4-C6-C7-O8 -151°; C6-C7-O8-H31 71°; C6-C9-C10-O11 39°; hydrogen bond O8-H···O11 2.13 Å", "relative_energy_kcal_per_mol": 3.71}

## CP(C)[C@@]1(S)[C@H](CO)[C@]1(C=O)CC#Cc1ncncn1

{"conformer": "1", "shape": "C1-P2-C4-S5 -54°; P2-C4-S5-H27 -76°; C4-C6-C7-O8 75°; C6-C7-O8-H31 175°; C6-C9-C10-O11 -159°", "relative_energy_kcal_per_mol": 0.00}
{"conformer": "2", "shape": "C1-P2-C4-S5 -58°; P2-C4-S5-H27 -67°; C4-C6-C7-O8 176°; C6-C7-O8-H31 83°; C6-C9-C10-O11 -12°; hydrogen bond O8-H···N20 2.13 Å", "relative_energy_kcal_per_mol": 1.25}
{"conformer": "3", "shape": "C1-P2-C4-S5 -55°; P2-C4-S5-H27 99°; C4-C6-C7-O8 73°; C6-C7-O8-H31 169°; C6-C9-C10-O11 -19°", "relative_energy_kcal_per_mol": 2.66}
{"conformer": "4", "shape": "C1-P2-C4-S5 -49°; P2-C4-S5-H27 -72°; C4-C6-C7-O8 -169°; C6-C7-O8-H31 -68°; C6-C9-C10-O11 -170°", "relative_energy_kcal_per_mol": 3.16}
{"conformer": "5", "shape": "C1-P2-C4-S5 54°; P2-C4-S5-H27 80°; C4-C6-C7-O8 -153°; C6-C7-O8-H31 -52°; C6-C9-C10-O11 -174°", "relative_energy_kcal_per_mol": 3.66}